Heats of reaction (computed, isolated molecules, 298.15 K, machine-learned potential, ±0.03 eV)

reaction	type	heat of reaction (eV)	Gibbs energy of reaction (eV)
O=CC=CC(O)C(F)F + C=CC=C = O=CC1CC=CCC1C(O)C(F)F	Diels-Alder reaction with 1,3-butadiene	-1.593	-0.925
O=CC=CC(O)C(F)F + BrBr = O=CC(Br)C(Br)C(O)C(F)F	addition of bromine to the C=C bond	-0.974	-0.456
O=CC=CC(O)CC(=O)O + [H][H] = O=C(O)CC(O)C=CCO	hydrogenation of the C=O bond	-0.627	-0.210
O=CC=CC(O)CC(=O)O = CC(O)C=CC=O + O=C=O	loss of carbon dioxide	-0.286	-0.762